## Reaction energies (computed, isolated molecules, 298.15 K, from a machine-learned potential, ±0.6 kcal/mol)

| reaction | ΔH (kcal/mol) | ΔG (kcal/mol) |
| --- | --- | --- |
| NCc1ccnc(N)c1 + chlorine (ClCl) = NCc1ccnc(N)c1Cl + hydrogen chloride (Cl) | -30.3 | -29.4 |
| NC1CCOC1=O + chlorine (ClCl) = NC1(Cl)CCOC1=O + hydrogen chloride (Cl) | -33.5 | -32.5 |